# Bond dissociation enthalpies (computed, gas phase, 298.15 K, some bonds left out, machine-learned potential, ±0.02 eV)

## COC(=O)C=C=CCO

| bond | radicals formed | bond dissociation enthalpy (eV) |
| --- | --- | --- |
| C-C | [CH]=C=CC(=O)OC + [CH2]O | 3.280 |
| C-H | COC(=O)C=C=C[CH]O + [H] | 3.479 |
| C-O | [CH2]C=C=CC(=O)OC + [OH] | 3.536 |
| C-C | CO[C]=O + [CH]=C=CCO | 3.632 |
| C-H | COC(=O)C=C=[C]CO + [H] | 3.834 |
| C-H | COC(=O)[C]=C=CCO + [H] | 4.032 |
| C-H | [CH2]OC(=O)C=C=CCO + [H] | 4.303 |
| C-O | C[O] + O=[C]C=C=CCO | 4.327 |
| O-H | COC(=O)C=C=CC[O] + [H] | 4.601 |

## COCC=C=CCC=O

| bond | radicals formed | bond dissociation enthalpy (eV) |
| --- | --- | --- |
| C-C | [CH2]C=C=CCOC + [CH]=O | 3.046 |
| C-C | [CH]=C=CCOC + [CH2]C=O | 3.130 |
| C-O | C[O] + [CH2]C=C=CCC=O | 3.147 |
| C-C | [CH2]OC + [CH]=C=CCC=O | 3.263 |
| C-H | COCC=C=C[CH]C=O + [H] | 3.501 |
| C-H | CO[CH]C=C=CCC=O + [H] | 3.610 |
| C-O | [CH3] + [O]CC=C=CCC=O | 3.637 |
| C-H | COCC=C=[C]CC=O + [H] | 3.862 |
| C-H | COC[C]=C=CCC=O + [H] | 3.866 |
| C-H | COCC=C=CC[C]=O + [H] | 3.876 |
| C-H | [CH2]OCC=C=CCC=O + [H] | 4.183 |

## CP(C)C=C=CCO

| bond | radicals formed | bond dissociation enthalpy (eV) |
| --- | --- | --- |
| C-P | C[P]C + [CH]=C=CCO | 2.829 |
| C-P | [CH3] + C[P]C=C=CCO | 3.034 |
| C-C | [CH]=C=CP(C)C + [CH2]O | 3.244 |
| C-H | CP(C)C=C=C[CH]O + [H] | 3.482 |
| C-O | [CH2]C=C=CP(C)C + [OH] | 3.508 |
| C-H | CP(C)[C]=C=CCO + [H] | 3.704 |
| C-H | CP(C)C=C=[C]CO + [H] | 3.839 |
| C-H | [CH2]P(C)C=C=CCO + [H] | 4.249 |
| O-H | CP(C)C=C=CC[O] + [H] | 4.580 |